**Computed bonds broken and formed (isolated molecules, 298.15 K, bond dissociation enthalpies in kcal/mol, ±0.6 kcal/mol)**

CCc1cccc(S(=O)(=O)NCC2CC2)c1 + C -> CCCc1cccc(S(=O)(=O)NCC2CC2)c1 + [H][H]: ΔH 12.0 kcal/mol
  broken: C-H in CCc1cccc(S(=O)(=O)NCC2CC2)c1 101.8, C-H in C 104.7
  formed: C-C in CCCc1cccc(S(=O)(=O)NCC2CC2)c1 90.4, H-H in [H][H] 104.1

CCc1cccc(S(=O)(=O)NCCl)c1 + ClCl -> CCc1cccc(S(=O)(=O)NC(Cl)Cl)c1 + Cl: ΔH -24.8 kcal/mol
  broken: C-H in CCc1cccc(S(=O)(=O)NCCl)c1 97.4, Cl-Cl in ClCl 57.8
  formed: C-Cl in CCc1cccc(S(=O)(=O)NC(Cl)Cl)c1 77.0, H-Cl in Cl 103.0